Conformers, computed (gas phase, atoms numbered as in the SMILES, hydrogens last, ±0.1 kcal/mol)

CNS(=O)(=O)[C@H]1Cc2ccc(C(C)=O)cc2O1

{"conformer": "1", "shape": "C1-N2-S3-O4 48°; N2-S3-C6-C7 -169°; C10-C11-C12-C13 1°", "delta_e_kcal_per_mol": 0.00}
{"conformer": "2", "shape": "C1-N2-S3-O4 -171°; N2-S3-C6-C7 -170°; C10-C11-C12-C13 1°", "delta_e_kcal_per_mol": 0.39}
{"conformer": "3", "shape": "C1-N2-S3-O4 14°; N2-S3-C6-C7 -61°; C10-C11-C12-C13 -179°", "delta_e_kcal_per_mol": 0.95}

CNS(=O)(=O)CC(C)(C)[C@H]1S[C@H](CN)[C@H](C)[C@H]1C

{"conformer": "1", "shape": "C1-N2-S3-O4 154°; N2-S3-C6-C7 169°; S3-C6-C7-C8 44°; C6-C7-C10-S11 61°; S11-C12-C13-N14 61°", "delta_e_kcal_per_mol": 0.00}
{"conformer": "2", "shape": "C1-N2-S3-O4 22°; N2-S3-C6-C7 169°; S3-C6-C7-C8 44°; C6-C7-C10-S11 179°; S11-C12-C13-N14 178°", "delta_e_kcal_per_mol": 0.21}
{"conformer": "3", "shape": "C1-N2-S3-O4 -153°; N2-S3-C6-C7 -169°; S3-C6-C7-C8 72°; C6-C7-C10-S11 -178°; S11-C12-C13-N14 178°", "delta_e_kcal_per_mol": 0.37}
{"conformer": "4", "shape": "C1-N2-S3-O4 -179°; N2-S3-C6-C7 170°; S3-C6-C7-C8 -78°; C6-C7-C10-S11 60°; S11-C12-C13-N14 178°", "delta_e_kcal_per_mol": 0.39}
{"conformer": "5", "shape": "C1-N2-S3-O4 -154°; N2-S3-C6-C7 -170°; S3-C6-C7-C8 -46°; C6-C7-C10-S11 -67°; S11-C12-C13-N14 56°", "delta_e_kcal_per_mol": 0.81}

CNS(=O)(=O)CC(C)(C)[C@H]1S[C@H](CN)[C@H](C)[C@@H]1C

{"conformer": "1", "shape": "C1-N2-S3-O4 158°; N2-S3-C6-C7 -78°; S3-C6-C7-C8 -68°; C6-C7-C10-S11 57°; S11-C12-C13-N14 72°", "delta_e_kcal_per_mol": 0.00}
{"conformer": "2", "shape": "C1-N2-S3-O4 17°; N2-S3-C6-C7 179°; S3-C6-C7-C8 -178°; C6-C7-C10-S11 58°; S11-C12-C13-N14 66°", "delta_e_kcal_per_mol": 1.00}
{"conformer": "3", "shape": "C1-N2-S3-O4 152°; N2-S3-C6-C7 176°; S3-C6-C7-C8 172°; C6-C7-C10-S11 169°; S11-C12-C13-N14 61°", "delta_e_kcal_per_mol": 1.07}
{"conformer": "4", "shape": "C1-N2-S3-O4 -21°; N2-S3-C6-C7 -180°; S3-C6-C7-C8 58°; C6-C7-C10-S11 -66°; S11-C12-C13-N14 69°", "delta_e_kcal_per_mol": 1.29}
{"conformer": "5", "shape": "C1-N2-S3-O4 22°; N2-S3-C6-C7 -82°; S3-C6-C7-C8 55°; C6-C7-C10-S11 -177°; S11-C12-C13-N14 179°", "delta_e_kcal_per_mol": 1.66}

CNS(=O)(=O)CC(C)(C)[C@H]1S[C@H](CN)[C@@H](C)[C@H]1C

{"conformer": "1", "shape": "C1-N2-S3-O4 -152°; N2-S3-C6-C7 79°; S3-C6-C7-C8 80°; C6-C7-C10-S11 -47°; S11-C12-C13-N14 -63°", "delta_e_kcal_per_mol": 0.00}
{"conformer": "2", "shape": "C1-N2-S3-O4 156°; N2-S3-C6-C7 -80°; S3-C6-C7-C8 -180°; C6-C7-C10-S11 67°; S11-C12-C13-N14 -60°", "delta_e_kcal_per_mol": 0.02}
{"conformer": "3", "shape": "C1-N2-S3-O4 -150°; N2-S3-C6-C7 -180°; S3-C6-C7-C8 173°; C6-C7-C10-S11 -175°; S11-C12-C13-N14 -65°", "delta_e_kcal_per_mol": 0.23}
{"conformer": "4", "shape": "C1-N2-S3-O4 -149°; N2-S3-C6-C7 179°; S3-C6-C7-C8 173°; C6-C7-C10-S11 -174°; S11-C12-C13-N14 -60°", "delta_e_kcal_per_mol": 0.23}
{"conformer": "5", "shape": "C1-N2-S3-O4 -19°; N2-S3-C6-C7 -178°; S3-C6-C7-C8 58°; C6-C7-C10-S11 -175°; S11-C12-C13-N14 62°", "delta_e_kcal_per_mol": 0.41}

CNS(=O)(=O)c1c(F)c(CCl)c2c(S)nc(N)nc2c1Cl

{"conformer": "1", "shape": "C1-N2-S3-O4 -50°; N2-S3-C6-C7 -123°; C7-C9-C10-Cl11 92°; C12-C13-S14-H28 -178°; N15-C16-N17-H29 16°", "delta_e_kcal_per_mol": 0.00}
{"conformer": "2", "shape": "C1-N2-S3-O4 -50°; N2-S3-C6-C7 -122°; C7-C9-C10-Cl11 92°; C12-C13-S14-H28 -178°; N15-C16-N17-H29 -15°", "delta_e_kcal_per_mol": 0.02}
{"conformer": "3", "shape": "C1-N2-S3-O4 50°; N2-S3-C6-C7 124°; C7-C9-C10-Cl11 93°; C12-C13-S14-H28 -179°; N15-C16-N17-H29 -169°", "delta_e_kcal_per_mol": 0.47}
{"conformer": "4", "shape": "C1-N2-S3-O4 141°; N2-S3-C6-C7 -56°; C7-C9-C10-Cl11 -93°; C12-C13-S14-H28 178°; N15-C16-N17-H29 -166°", "delta_e_kcal_per_mol": 2.59}

CNS(=O)(=O)c1c[nH]c(C)c1

{"conformer": "1", "shape": "C1-N2-S3-O4 -53°; N2-S3-C6-C7 -101°", "delta_e_kcal_per_mol": 0.00}
{"conformer": "2", "shape": "C1-N2-S3-O4 33°; N2-S3-C6-C7 117°", "delta_e_kcal_per_mol": 0.62}
{"conformer": "3", "shape": "C1-N2-S3-O4 164°; N2-S3-C6-C7 -49°", "delta_e_kcal_per_mol": 1.99}
{"conformer": "4", "shape": "C1-N2-S3-O4 -46°; N2-S3-C6-C7 -118°", "delta_e_kcal_per_mol": 2.25}
{"conformer": "5", "shape": "C1-N2-S3-O4 55°; N2-S3-C6-C7 -87°", "delta_e_kcal_per_mol": 3.17}